# Enthalpies of isomers (calculated, gas phase, 298.15 K, from a machine-learned potential, ±0.3 kcal/mol)

## C17H21N3S

isomer: enthalpy above the lowest of these (kcal/mol)
- C[C@H]1CC[C@H]1/C=N/c1cncnc1C#C[C@@H]1CCCCS1: 2.4
- C[C@H]1CC[C@@H]1/C=N/c1cncnc1C#C[C@H]1CCCCS1: 0.0
- C[C@H]1CC[C@H]1/C=N\c1cncnc1C#C[C@@H]1CCCCS1: 4.3
- C[C@H]1CC[C@H]1/C=N/c1cncnc1C#C[C@H]1CCCCS1: 2.0

## C15H18O

- C=C/C=C/CO[C@H](C=C)Cc1ccccc1: 0.0
- C=C/C=C\CO[C@H](C=C)Cc1ccccc1: 1.6

## C9H16Si

- CC#C[C@H]1C[C@H]1[Si](C)(C)C: 4.9
- C[Si](C)(C)C#CCC1CC1: 0.0